## Enthalpies of isomers, calculated (isolated molecules, 298.15 K)

### C7H10O6S (±1 kJ/mol)

| isomer | enthalpy above the lowest of these (kJ/mol) |
| --- | --- |
| CS(=O)(=O)CC(=O)/C=C(/O)CC(=O)O | 22 |
| CS(=O)(=O)CC(=O)/C=C(\O)CC(=O)O | 0 |

### C9H14ClN5O3 (±1.2 kJ/mol)

| isomer | enthalpy above the lowest of these (kJ/mol) |
| --- | --- |
| CCO[C@H]1N(C)c2c(N)nc(NO)nc2[C@]1(O)Cl | 1 |
| CCO[C@H]1N(C)c2c(N)nc(NO)nc2[C@@]1(O)Cl | 0 |

### C8H12O (±0.8 kJ/mol)

| isomer | enthalpy above the lowest of these (kJ/mol) |
| --- | --- |
| C=C(/C=C\C=O)C(C)C | 18 |
| C=C(/C=C/C=O)C(C)C | 0 |

### C12H19BO3 (±3 kJ/mol)

| isomer | enthalpy above the lowest of these (kJ/mol) |
| --- | --- |
| C#C[C@]12CCCC[C@H]1[C@@H](OC)C[C@H]2B(O)O | 194 |
| CC(C)(C)c1ccc(CCO)c(B(O)O)c1 | 9 |
| Cc1cc(CCO)c(B(O)O)cc1C(C)C | 0 |

### C6H10O3 (±0.8 kJ/mol)

| isomer | enthalpy above the lowest of these (kJ/mol) |
| --- | --- |
| COC[C@H]1O[C@H]1C(C)=O | 8 |
| COC[C@H]1O[C@@H]1C(C)=O | 0 |

### C7H12F3NS (±0.9 kJ/mol)

| isomer | enthalpy above the lowest of these (kJ/mol) |
| --- | --- |
| CS[C@H]1CCC[C@H](C(F)(F)F)N1 | 11 |
| CS[C@H]1CCC[C@@H](C(F)(F)F)N1 | 0 |